Reaction enthalpies from bond strengths (calculated, isolated molecules, 298.15 K, bond dissociation enthalpies in kcal/mol, from a machine-learned potential, ±0.5 kcal/mol)

C#CCN(C)C(C)=O + Br (hydrogen bromide) → CBr (bromomethane) + C#CCN(C)C=O
Broken: C-C in C#CCN(C)C(C)=O 86.4, Br-H in Br (hydrogen bromide) 87.2
Formed: C-Br in CBr (bromomethane) 70.2, C-H in C#CCN(C)C=O 94.2
ΔH = 173.6 - 164.4 = 9.2 kcal/mol

O=C(O)CCC(=O)Br + OO (hydrogen peroxide) → O=C(Br)CCO + O=C(O)O
Broken: C-C in O=C(O)CCC(=O)Br 93.4, O-O in OO (hydrogen peroxide) 50.1
Formed: C-O in O=C(Br)CCO 95.4, C-O in O=C(O)O 111.2
ΔH = 143.5 - 206.6 = -63.1 kcal/mol

CCc1ccc(S)s1 + ClCl (chlorine) → Cl (hydrogen chloride) + CCc1cc(Cl)c(S)s1
Broken: H-C in CCc1ccc(S)s1 116.0, Cl-Cl in ClCl (chlorine) 57.8
Formed: H-Cl in Cl (hydrogen chloride) 103.0, C-Cl in CCc1cc(Cl)c(S)s1 98.5
ΔH = 173.8 - 201.5 = -27.7 kcal/mol

COC(=O)COCC#N + N (ammonia) → CN (methylamine) + N#CCOCC(=O)O
Broken: C-O in COC(=O)COCC#N 90.4, N-H in N (ammonia) 107.2
Formed: C-N in CN (methylamine) 84.2, O-H in N#CCOCC(=O)O 112.0
ΔH = 197.6 - 196.2 = 1.4 kcal/mol